Enthalpies of isomers (computed, isolated molecules, 298.15 K)

C8H16O2S (±0.009 eV):

isomer: enthalpy above the lowest of these (eV)
CC[C@@H]1CCC[C@@H]1S(C)(=O)=O: 0.153
CC[C@@H]1CCC[C@H]1S(C)(=O)=O: 0.000

C4H10N2O (±0.014 eV):

N[C@@H]1CO[C@H](N)C1: 1.268
CC(C)NC(N)=O: 0.000
CNC(=O)[C@@H](C)N: 0.539
COC1NCCN1: 1.804
CCNC(=O)NC: 0.403
ON[C@@H]1CCNC1: 2.893

C8H14OSi (±0.02 eV):

CC#C[C@@H]1O[C@H]1[Si](C)(C)C: 1.727
C=CC(=C=O)C[Si](C)(C)C: 0.153
C=CC(C=C)OC/C=C/[SiH3]: 2.489
C=C(/C=C/C=O)[Si](C)(C)C: 0.000
C=C(C=O)/C=C/[Si](C)(C)C: 0.065
C=CC/C=C/OCC(=C)[SiH3]: 2.404
C=C([SiH3])CO/C=C\C1CC1: 2.641
C=C[C@@H](C=O)C[C@H]([SiH3])C=C: 1.671
CC#CCC(=O)[Si](C)(C)C: 0.757
C#CCCC(=O)[Si](C)(C)C: 0.915
CC(=O)C#CC[Si](C)(C)C: 0.361
C#CC/C(O)=C/[Si](C)(C)C: 0.952

C13H17N3O3 (±0.013 eV):

C#C[C@@H]1COCC[C@H]([C@@H](NN)C(=O)c2cnoc2)C1: 0.087
C#C[C@@H]1COCC[C@@H]([C@H](NN)C(=O)c2cnoc2)C1: 0.085
C#C[C@@H]1COCC[C@H]([C@H](NN)C(=O)c2cnoc2)C1: 0.022
C#C[C@@H]1COCC[C@@H]([C@@H](NN)C(=O)c2cnoc2)C1: 0.000

C7H9Cl (±0.008 eV):

CC#C[C@@H]1C[C@H]1CCl: 0.008
CC#C[C@@H]1C[C@@H]1CCl: 0.000

C11H14O3 (±0.03 eV):

O=C(O)[C@@H](CO)CCc1ccccc1: 0.000
O=C(O)[C@@H](CC1CCC1)c1ccco1: 1.407
COC[C@@H](Cc1ccccc1)C(=O)O: 0.448

C8H16N2O3S (±0.03 eV):

CN(C)[C@@]1(/C=N/O)SOC[C@H]1CCO: 4.098
CC(C)(C)[C@@H]1[C@@H](N)OCS[C@@H]1[N+](=O)[O-]: 3.652
NS(=O)(=O)CC(=O)NC1CCCCC1: 0.000

C6H14O4S (±0.009 eV):

C[S@@](=O)[C@@H](O)[C@@H](O)CCCO: 0.108
C[S@@](=O)[C@@H](O)[C@H](O)CCCO: 0.041
C[S@@](=O)[C@H](O)[C@@H](O)CCCO: 0.000
C[S@@](=O)[C@H](O)[C@H](O)CCCO: 0.029